## Electron affinities of radicals, calculated (isolated molecules, 298.15 K, ±0.5 kcal/mol)

{"radical": "FC(F)(F)N1CC[N]CC1", "anion": "FC(F)(F)N1CC[N-]CC1", "electron_affinity_kcal_per_mol": 29.0}
{"radical": "[NH]Cc1cscc1N", "anion": "[NH-]Cc1cscc1N", "electron_affinity_kcal_per_mol": 33.4}
{"radical": "[NH]c1cscc1CN", "anion": "[NH-]c1cscc1CN", "electron_affinity_kcal_per_mol": 37.8}
{"radical": "[CH2]C(=O)NC(C)CS", "anion": "[CH2-]C(=O)NC(C)CS", "electron_affinity_kcal_per_mol": 42.0}
{"radical": "CC(=O)OC(CCC[O])P(C)C", "anion": "CC(=O)OC(CCC[O-])P(C)C", "electron_affinity_kcal_per_mol": 50.1}
{"radical": "C=CCNC[S]", "anion": "C=CCNC[S-]", "electron_affinity_kcal_per_mol": 50.4}
{"radical": "[CH2]C(=O)OC(CCCO)P(C)C", "anion": "[CH2-]C(=O)OC(CCCO)P(C)C", "electron_affinity_kcal_per_mol": 54.2}
{"radical": "[CH2]C(=O)Oc1nccc(Cc2ccccc2)n1", "anion": "[CH2-]C(=O)Oc1nccc(Cc2ccccc2)n1", "electron_affinity_kcal_per_mol": 54.7}
{"radical": "CC(=O)NC(C)C[S]", "anion": "CC(=O)NC(C)C[S-]", "electron_affinity_kcal_per_mol": 59.6}
{"radical": "CC(=O)[N]C(C)CS", "anion": "CC(=O)[N-]C(C)CS", "electron_affinity_kcal_per_mol": 69.1}
{"radical": "[O]B(O)C=COc1ccccc1", "anion": "[O-]B(O)C=COc1ccccc1", "electron_affinity_kcal_per_mol": 75.4}